**Computed conformers of C=Cc1c(CO)ccc2c(OC)onc12 (isolated molecules, atoms numbered as in the SMILES, hydrogens last, machine-learned potential, ±0.4 kJ/mol)**

| conformer | shape | energy above the lowest (kJ/mol) |
| --- | --- | --- |
| 1 | C1-C2-C3-C4 -176°; C3-C4-C5-O6 -68°; C4-C5-O6-H21 -48°; C9-C10-O11-C12 -179° | 0.0 |
| 2 | C1-C2-C3-C4 175°; C3-C4-C5-O6 74°; C4-C5-O6-H21 177°; C9-C10-O11-C12 -179° | 5.1 |
| 3 | C1-C2-C3-C4 39°; C3-C4-C5-O6 144°; C4-C5-O6-H21 -63°; C9-C10-O11-C12 179° | 5.4 |
| 4 | C1-C2-C3-C4 -34°; C3-C4-C5-O6 95°; C4-C5-O6-H21 -32°; C9-C10-O11-C12 -177° | 7.8 |
| 5 | C1-C2-C3-C4 36°; C3-C4-C5-O6 151°; C4-C5-O6-H21 179°; C9-C10-O11-C12 180° | 9.2 |